Calculated bond lengths and angles (isolated molecules, atoms numbered as in the SMILES, hydrogens last)

O=C[C@@H]1CC[C@@H](Sc2nnoc2Cl)C[C@@H]2CCCC[C@H]2C1

bond: length (Å)
- O1=C2: 1.205
- C2-C3: 1.512
- C3-C4: 1.524
- C4-C5: 1.528
- C5-C6: 1.535
- C6-S7: 1.836
- S7-C8: 1.733
- C8:N9: 1.385
- N9:N10: 1.248
- N10:O11: 1.460
- O11:C12: 1.322
- C12-Cl13: 1.682
- C6-C14: 1.530
- C14-C15: 1.531
- C15-C16: 1.534
- C16-C17: 1.521
- C17-C18: 1.521
- C18-C19: 1.522
- C19-C20: 1.532
- C20-C21: 1.535
- C21-C3: 1.544
- C12:C8: 1.362
- C20-C15: 1.534
- C2-H22: 1.108
- C3-H23: 1.097
- C4-H24: 1.091
- C4-H25: 1.093
- C5-H26: 1.093
- C5-H27: 1.092
- C6-H28: 1.088
- C14-H29: 1.094
- C14-H30: 1.094
- C15-H31: 1.096
- C16-H32: 1.092
- C16-H33: 1.096
- C17-H34: 1.094
- C17-H35: 1.091
- C18-H36: 1.091
- C18-H37: 1.094
- C19-H38: 1.096
- C19-H39: 1.092
- C20-H40: 1.098
- C21-H41: 1.095
- C21-H42: 1.088

angle: value (degrees)
- O1-C2-C3: 125.4
- C2-C3-C4: 110.4
- C2-C3-C21: 108.2
- C4-C3-C21: 115.2
- C3-C4-C5: 117.0
- C4-C5-C6: 114.4
- C5-C6-S7: 105.5
- C5-C6-C14: 115.2
- S7-C6-C14: 110.0
- C6-S7-C8: 100.4
- S7-C8-N9: 124.8
- S7-C8-C12: 130.1
- N9-C8-C12: 105.1
- C8-N9-N10: 111.6

O=C[C@@H]1CC[C@H](Sc2nnoc2Cl)C[C@@H]2CCCC[C@H]2C1

bond: length (Å)
- O1=C2: 1.207
- C2-C3: 1.513
- C3-C4: 1.529
- C4-C5: 1.536
- C5-C6: 1.530
- C6-S7: 1.837
- S7-C8: 1.734
- C8:N9: 1.386
- N9:N10: 1.246
- N10:O11: 1.466
- O11:C12: 1.320
- C12-Cl13: 1.681
- C6-C14: 1.530
- C14-C15: 1.538
- C15-C16: 1.531
- C16-C17: 1.524
- C17-C18: 1.524
- C18-C19: 1.525
- C19-C20: 1.528
- C20-C21: 1.528
- C21-C3: 1.534
- C12:C8: 1.365
- C20-C15: 1.535
- C2-H22: 1.107
- C3-H23: 1.097
- C4-H24: 1.089
- C4-H25: 1.090
- C5-H26: 1.092
- C5-H27: 1.090
- C6-H28: 1.096
- C14-H29: 1.093
- C14-H30: 1.091
- C15-H31: 1.094
- C16-H32: 1.092
- C16-H33: 1.095
- C17-H34: 1.091
- C17-H35: 1.094
- C18-H36: 1.091
- C18-H37: 1.094
- C19-H38: 1.095
- C19-H39: 1.093
- C20-H40: 1.099
- C21-H41: 1.092
- C21-H42: 1.095

angle: value (degrees)
- O1-C2-C3: 125.1
- C2-C3-C4: 110.6
- C2-C3-C21: 106.3
- C4-C3-C21: 116.8
- C3-C4-C5: 115.4
- C4-C5-C6: 115.7
- C5-C6-S7: 109.7
- C5-C6-C14: 118.8
- S7-C6-C14: 109.9
- C6-S7-C8: 101.1
- S7-C8-N9: 125.0
- S7-C8-C12: 130.0
- N9-C8-C12: 105.0
- C8-N9-N10: 111.8